## Reaction energies (calculated, gas phase, 298.15 K, machine-learned potential, ±2 kJ/mol)

{"reaction": "CNC(=O)NCCO + water (O) → methylamine (CN) + O=C(O)NCCO", "type": "hydrolysis of the C(=O)-N bond", "reaction_enthalpy_kj_per_mol": 17, "delta_g_kj_per_mol": 14}
{"reaction": "CNC(=O)NCCO → CNC(=O)NCC=O + hydrogen ([H][H])", "type": "loss of hydrogen from the alcohol", "reaction_enthalpy_kj_per_mol": 76, "delta_g_kj_per_mol": 38}
{"reaction": "CNC(=O)NCCO → C=CNC(=O)NC + water (O)", "type": "loss of water", "reaction_enthalpy_kj_per_mol": 29, "delta_g_kj_per_mol": -20}
{"reaction": "CNC(=O)NCCO + chlorine (ClCl) → CNC(=O)NC(Cl)CO + hydrogen chloride (Cl)", "type": "chlorination of a saturated carbon", "reaction_enthalpy_kj_per_mol": -138, "delta_g_kj_per_mol": -138}
{"reaction": "CNC(=O)NCCc1ccccc1 + water (O) → methylamine (CN) + O=C(O)NCCc1ccccc1", "type": "hydrolysis of the C(=O)-N bond", "reaction_enthalpy_kj_per_mol": 16, "delta_g_kj_per_mol": 12}
{"reaction": "CNC(=O)NCCc1ccccc1 + nitric acid (O[N+](=O)[O-]) → CNC(=O)NCCc1ccc([N+](=O)[O-])cc1 + water (O)", "type": "nitration of the aromatic ring with nitric acid", "reaction_enthalpy_kj_per_mol": -129, "delta_g_kj_per_mol": -123}
{"reaction": "CNC(=O)NCCc1ccccc1 + nitric acid (O[N+](=O)[O-]) → CNC(=O)NCCc1cccc([N+](=O)[O-])c1 + water (O)", "type": "nitration of the aromatic ring with nitric acid", "reaction_enthalpy_kj_per_mol": -129, "delta_g_kj_per_mol": -121}
{"reaction": "CNC(=O)NCCc1ccccc1 + chlorine (ClCl) → O=C(NCCl)NCCc1ccccc1 + hydrogen chloride (Cl)", "type": "chlorination of a saturated carbon", "reaction_enthalpy_kj_per_mol": -132, "delta_g_kj_per_mol": -127}
{"reaction": "CNC(=O)NCF + water (O) → CNC(=O)O + NCF", "type": "hydrolysis of the C(=O)-N bond", "reaction_enthalpy_kj_per_mol": -2, "delta_g_kj_per_mol": -9}
{"reaction": "CNC(=O)NCF + water (O) → methylamine (CN) + O=C(O)NCF", "type": "hydrolysis of the C(=O)-N bond", "reaction_enthalpy_kj_per_mol": 18, "delta_g_kj_per_mol": 15}
{"reaction": "CNC(=O)NCF + chlorine (ClCl) → CNC(=O)NC(F)Cl + hydrogen chloride (Cl)", "type": "chlorination of a saturated carbon", "reaction_enthalpy_kj_per_mol": -122, "delta_g_kj_per_mol": -121}
{"reaction": "CNC(=O)NCF + chlorine (ClCl) → O=C(NCF)NCCl + hydrogen chloride (Cl)", "type": "chlorination of a saturated carbon", "reaction_enthalpy_kj_per_mol": -126, "delta_g_kj_per_mol": -123}